**Vibrations, calculated (gas phase, harmonic)**

**COC(=O)[C@H]1CC[C@H](c2ccc(F)cc2)CC1, C14H17FO2**

Harmonic vibrations (cm^-1): 21, 35, 37, 60, 108, 130, 155, 188, 196, 224, 231, 265, 311, 362, 383, 402, 412, 423, 458, 480, 490, 544, 570, 645, 714, 736, 768, 788, 802, 826, 829, 848, 870, 914, 914, 924, 953, 975, 987, 1012, 1034, 1050, 1066, 1077, 1106, 1120, 1137, 1169, 1178, 1186, 1204, 1221, 1232, 1246, 1264, 1266, 1291, 1310, 1321, 1324, 1337, 1353, 1361, 1375, 1379, 1401, 1418, 1452, 1479, 1486, 1493, 1496, 1496, 1507, 1509, 1552, 1642, 1659, 1791, 3008, 3020, 3024, 3027, 3042, 3047, 3065, 3076, 3080, 3088, 3094, 3147, 3178, 3179, 3180, 3214, 3214
Zero-point energy: 179.6 kcal/mol
Entropy at 298.15 K (vibrations below 60 cm^-1 counted as 60): 526.4 J/(mol K)
Rotational constants (GHz): 1.895, 0.156, 0.154

**COC(=O)[C@H]1CC[C@H](c2ccncc2)CC1, C13H17NO2**

Harmonic vibrations (cm^-1): 22, 36, 41, 71, 116, 141, 158, 195, 216, 232, 267, 293, 321, 369, 385, 399, 454, 476, 490, 562, 631, 677, 707, 761, 777, 798, 804, 831, 868, 885, 915, 916, 924, 977, 989, 1004, 1008, 1015, 1050, 1066, 1077, 1091, 1101, 1120, 1136, 1169, 1186, 1204, 1221, 1233, 1243, 1247, 1259, 1283, 1292, 1321, 1334, 1338, 1356, 1371, 1375, 1379, 1408, 1418, 1448, 1479, 1486, 1492, 1496, 1497, 1507, 1509, 1532, 1608, 1648, 1791, 3010, 3021, 3024, 3029, 3039, 3047, 3064, 3078, 3081, 3092, 3095, 3146, 3167, 3169, 3178, 3186, 3190
Zero-point energy: 177.4 kcal/mol
Entropy at 298.15 K (vibrations below 60 cm^-1 counted as 60): 507.9 J/(mol K)
Rotational constants (GHz): 1.983, 0.198, 0.194

**methoxycarbonylcyclohexane (COC(=O)C1CCCCC1), C8H14O2**

Harmonic vibrations (cm^-1): 24, 95, 118, 160, 207, 230, 276, 304, 332, 383, 440, 480, 509, 709, 769, 802, 815, 858, 908, 910, 923, 945, 1022, 1054, 1065, 1074, 1096, 1126, 1168, 1186, 1205, 1216, 1229, 1283, 1292, 1302, 1334, 1354, 1370, 1378, 1388, 1391, 1418, 1479, 1489, 1492, 1494, 1496, 1499, 1509, 1512, 1791, 3018, 3019, 3024, 3026, 3041, 3046, 3064, 3077, 3078, 3081, 3087, 3094, 3145, 3177
Zero-point energy: 134.2 kcal/mol
Entropy at 298.15 K (vibrations below 60 cm^-1 counted as 60): 410.6 J/(mol K)
Rotational constants (GHz): 3.055, 0.750, 0.662

**CO[C@H]1CC[C@@H](C(C)(C)C)CC1, C11H22O**

Harmonic vibrations (cm^-1): 45, 58, 84, 174, 192, 217, 236, 261, 281, 289, 302, 336, 352, 361, 380, 411, 434, 438, 486, 491, 511, 640, 743, 786, 829, 847, 923, 936, 942, 952, 955, 958, 966, 1028, 1043, 1051, 1074, 1114, 1125, 1128, 1155, 1156, 1184, 1215, 1225, 1240, 1256, 1260, 1291, 1317, 1339, 1349, 1354, 1378, 1380, 1396, 1400, 1402, 1406, 1418, 1432, 1480, 1483, 1488, 1490, 1490, 1496, 1502, 1503, 1511, 1519, 1520, 1521, 1530, 2945, 2995, 2996, 3015, 3022, 3023, 3027, 3034, 3047, 3052, 3059, 3077, 3094, 3095, 3098, 3099, 3102, 3109, 3109, 3112, 3129, 3134
Zero-point energy: 198.5 kcal/mol
Entropy at 298.15 K (vibrations below 60 cm^-1 counted as 60): 467.9 J/(mol K)
Rotational constants (GHz): 1.862, 0.514, 0.487

**CO[C@H]1CC[C@H](C(C)(C)C)CC1, C11H22O**

Harmonic vibrations (cm^-1): 23, 55, 76, 160, 181, 207, 219, 246, 258, 260, 272, 298, 330, 341, 382, 406, 441, 456, 476, 499, 507, 573, 768, 798, 818, 887, 914, 943, 949, 950, 956, 978, 989, 1030, 1048, 1055, 1067, 1078, 1125, 1142, 1153, 1174, 1184, 1220, 1232, 1246, 1264, 1276, 1284, 1301, 1330, 1342, 1347, 1355, 1382, 1395, 1400, 1403, 1403, 1418, 1430, 1480, 1486, 1488, 1492, 1493, 1498, 1499, 1502, 1510, 1514, 1518, 1519, 1528, 2950, 2976, 2998, 3021, 3024, 3025, 3028, 3029, 3033, 3036, 3057, 3083, 3090, 3090, 3093, 3095, 3099, 3103, 3113, 3116, 3118, 3135
Zero-point energy: 198.0 kcal/mol
Entropy at 298.15 K (vibrations below 60 cm^-1 counted as 60): 475.6 J/(mol K)
Rotational constants (GHz): 2.148, 0.449, 0.416

**CO[C@H]1CC[C@@H](C(C)=O)CC1, C9H16O2**

Harmonic vibrations (cm^-1): 48, 53, 86, 127, 177, 183, 198, 243, 302, 325, 362, 402, 418, 460, 521, 555, 610, 674, 788, 801, 842, 890, 923, 939, 950, 984, 999, 1052, 1055, 1090, 1109, 1128, 1153, 1185, 1186, 1187, 1223, 1231, 1266, 1303, 1318, 1335, 1366, 1374, 1383, 1389, 1394, 1400, 1418, 1476, 1477, 1480, 1484, 1488, 1492, 1503, 1508, 1522, 1766, 2979, 2983, 2997, 3030, 3038, 3042, 3045, 3056, 3060, 3086, 3090, 3096, 3104, 3117, 3136, 3159
Zero-point energy: 151.0 kcal/mol
Entropy at 298.15 K (vibrations below 60 cm^-1 counted as 60): 444.6 J/(mol K)
Rotational constants (GHz): 2.122, 0.647, 0.589